Conformers, computed (gas phase, atoms numbered as in the SMILES, hydrogens last, machine-learned potential, ±0.4 kJ/mol)

**C[S@](=O)c1cc(N)n[nH]1**

conformer: shape | energy above the lowest (kJ/mol)
1: C1-S2-C4-C5 -70°; C5-C6-N7-H14 -168° | 0.0
2: C1-S2-C4-C5 61°; C5-C6-N7-H14 166° | 12.0

**C[S@](=O)c1cc(S(C)(=O)=O)[nH]n1**

1: C1-S2-C4-C5 114°; C5-C6-S7-C8 75° | 0.0
2: C1-S2-C4-C5 126°; C5-C6-S7-C8 -73° | 0.9